Relaxed molecules, calculated positions (Å). Atoms in the order of the SMILES, hydrogens last

atom  x (Å)   y (Å)   z (Å)
C1    -0.165  2.805   0.700
P2    -1.320  1.458   1.004
C3    -2.456  1.501   -0.392
O4    -1.975  1.504   2.326
C5    -0.351  -0.050  0.775
C6    -0.343  -0.978  1.812
C7    0.391   -2.155  1.682
C8    1.111   -2.401  0.522
C9    1.108   -1.476  -0.525
C10   1.923   -1.786  -1.764
C11   1.785   -0.779  -2.812
N12   1.659   0.038   -3.621
C13   0.376   -0.305  -0.392
H14   -0.709  3.747   0.745
H15   0.593   2.797   1.481
H16   0.317   2.711   -0.272
H17   -1.927  1.409   -1.340
H18   -3.002  2.442   -0.370
H19   -3.162  0.679   -0.290
H20   -0.910  -0.764  2.707
H21   0.399   -2.879  2.483
H22   1.681   -3.316  0.425
H23   1.627   -2.750  -2.178
H24   2.980   -1.863  -1.506
H25   0.372   0.412   -1.205

Bonds of each atom but hydrogen, with their lengths:
C1: P2 1.800, H14 1.089, H15 1.088, H16 1.089
P2: C1 1.800, C3 1.800, O4 1.476, C5 1.807
C3: P2 1.800, H17 1.089, H18 1.088, H19 1.088
O4: P2 1.476
C5: P2 1.807, C6 1.392, C13 1.398
C6: C5 1.392, C7 1.393, H20 1.081
C7: C6 1.393, C8 1.387, H21 1.080
C8: C7 1.387, C9 1.397, H22 1.082
C9: C8 1.397, C10 1.515, C13 1.387
C10: C9 1.515, C11 1.460, H23 1.090, H24 1.091
C11: C10 1.460, N12 1.157
N12: C11 1.157
C13: C5 1.398, C9 1.387, H25 1.084

Double bond: P2=O4
Triple bond: C11#N12
Aromatic bonds: C5:C6, C5:C13, C6:C7, C7:C8, C8:C9, C9:C13

SMILES: CP(C)(=O)c1cccc(CC#N)c1


atom  x (Å)   y (Å)   z (Å)
C1    1.583   -2.042  -0.695
S2    0.482   -1.371  -1.896
O3    -0.859  -1.691  -1.489
O4    0.940   -1.740  -3.200
C5    0.744   0.369   -1.751
C6    0.167   1.172   -0.856
C7    -0.803  0.794   0.231
C8    -2.078  1.595   0.056
O9    -2.485  2.390   0.866
C10   -0.183  1.025   1.583
C11   -0.460  0.113   2.685
O12   0.780   0.038   1.965
H13   1.448   -3.121  -0.738
H14   2.601   -1.775  -0.966
H15   1.320   -1.648  0.285
H16   1.453   0.744   -2.476
H17   0.442   2.222   -0.888
H18   -1.071  -0.258  0.126
H19   -2.623  1.400   -0.882
H20   0.104   2.043   1.817
H21   -1.131  -0.721  2.520
H22   -0.372  0.464   3.704

Bonds of each atom but hydrogen, with their lengths:
C1: S2 1.762, H13 1.088, H14 1.087, H15 1.088
S2: C1 1.762, O3 1.437, O4 1.431, C5 1.766
O3: S2 1.437
O4: S2 1.431
C5: S2 1.766, C6 1.334, H16 1.081
C6: C5 1.334, C7 1.505, H17 1.086
C7: C6 1.505, C8 1.516, C10 1.505, H18 1.091
C8: C7 1.516, O9 1.206, H19 1.102
O9: C8 1.206
C10: C7 1.505, C11 1.457, O12 1.431, H20 1.083
C11: C10 1.457, O12 1.436, H21 1.083, H22 1.081
O12: C10 1.431, C11 1.436

Double bonds: S2=O3, S2=O4, C5=C6, C8=O9

C7 [C@H]: H18, C8, C10 anticlockwise seen from C6
C5=C6 Z: S2 and C7 on the same side

SMILES: CS(=O)(=O)/C=C\[C@H](C=O)[C@H]1CO1